**Reaction enthalpies from bond strengths (calculated, isolated molecules, 298.15 K, bond dissociation enthalpies in kJ/mol, machine-learned potential, ±2 kJ/mol)**

COC1CC(=O)N(C(C)C)C1 + OO -> CO + COC1CC(=O)N(C(C)O)C1: ΔH -219.6 kJ/mol
  broken: C-C in COC1CC(=O)N(C(C)C)C1 347.2, O-O in OO 209.5
  formed: C-O in CO 384.1, C-O in COC1CC(=O)N(C(C)O)C1 392.2